## Reaction thermochemistry (computed, gas phase, 298.15 K, from a machine-learned potential, ±0.03 eV)

reaction: ΔH (eV), Gibbs energy of reaction (eV)
- CC#CC1=NOCC1 + [H][H] = CC#CC1CCON1: -0.432, -0.050
- CC#CC1=NOCC1 + [H][H] = CC=CC1=NOCC1: -1.875, -1.445
- CC(=O)C1=NOCC1 + C#N = CC(O)(C#N)C1=NOCC1: -0.316, 0.197
- CC(=O)C1=NOCC1 + ClCl = CC(=O)C1=NOCC1Cl + Cl: -1.170, -1.133
- CC(C)(C)C1=NOCC1 + [H][H] = CC(C)(C)C1CCON1: -0.413, -0.022
- CC(C)(C)C1=NOCC1 + ClCl = CC(C)(CCl)C1=NOCC1 + Cl: -1.227, -1.203
- CC1=NOCC1 + ClCl = CC1=NOCC1Cl + Cl: -1.240, -1.217
- CC1=NOCC1 + ClCl = ClCC1=NOCC1 + Cl: -1.126, -1.110
- CCC1=NOCC1 + ClCl = CC(Cl)C1=NOCC1 + Cl: -1.283, -1.256
- CCC1=NOCC1 + C = CC + CC1=NOCC1: 0.101, 0.067
- CN(C)C1=NOCC1 + [H][H] = CN(C)C1CCON1: -0.276, 0.099
- CN(C)C1=NOCC1 + ClCl = CN(CCl)C1=NOCC1 + Cl: -1.420, -1.401
- COCC1=NOCC1 + ClCl = COCC1=NOCC1Cl + Cl: -1.238, -1.208
- COCC1=NOCC1 + [H][H] = COCC1CCON1: -0.544, -0.145
- CS(=O)C1=NOCC1 + ClCl = CS(=O)C1=NOC(Cl)C1 + Cl: -1.364, -1.331
- CS(=O)C1=NOCC1 + ClCl = CS(=O)C1=NOCC1Cl + Cl: -1.179, -1.146
- Clc1ccc(C2=NOCC2)cc1 + O[N+](=O)[O-] = O=[N+]([O-])c1cc(C2=NOCC2)ccc1Cl + O: -1.001, -0.939
- Clc1ccc(C2=NOCC2)cc1 + ClCl = Clc1ccc(C2=NOC(Cl)C2)cc1 + Cl: -1.402, -1.358
- FC(F)(F)C1=NOCC1 + ClCl = FC(F)(F)C1=NOC(Cl)C1 + Cl: -1.341, -1.305
- FC(F)(F)C1=NOCC1 + ClCl = FC(F)(F)C1=NOCC1Cl + Cl: -1.115, -1.076
- FC(F)(F)OC1=NOCC1 + ClCl = FC(F)(F)OC1=NOCC1Cl + Cl: -1.130, -1.100
- FC(F)(F)OC1=NOCC1 + [H][H] = FC(F)(F)OC1CCON1: -0.739, -0.370
- FC1=NOCC1 + [H][H] = FC1CCON1: -0.840, -0.460
- FC1=NOCC1 + ClCl = FC1=NOCC1Cl + Cl: -1.124, -1.101